Calculated conformers (isolated molecules, atoms numbered as in the SMILES, hydrogens last, from a machine-learned potential, ±0.4 kJ/mol)

**CCOc1cccc(Cc2ccccc2)c1**

conformer  shape                                                                       relative energy (kJ/mol)
1          C1-C2-O3-C4 180°; C2-O3-C4-C5 -178°; C7-C8-C9-C10 124°; C8-C9-C10-C11 -57°  0.00
2          C1-C2-O3-C4 -179°; C2-O3-C4-C5 180°; C7-C8-C9-C10 114°; C8-C9-C10-C11 113°  0.54
3          C1-C2-O3-C4 180°; C2-O3-C4-C5 1°; C7-C8-C9-C10 66°; C8-C9-C10-C11 66°       1.48
4          C1-C2-O3-C4 178°; C2-O3-C4-C5 3°; C7-C8-C9-C10 38°; C8-C9-C10-C11 66°       1.87
5          C1-C2-O3-C4 -179°; C2-O3-C4-C5 -1°; C7-C8-C9-C10 124°; C8-C9-C10-C11 119°   1.94

**CCOc1cccc(Cl)c1**

conformer  shape                                relative energy (kJ/mol)
1          C1-C2-O3-C4 -179°; C2-O3-C4-C5 179°  0.00
2          C1-C2-O3-C4 180°; C2-O3-C4-C5 0°     0.70
3          C1-C2-O3-C4 80°; C2-O3-C4-C5 179°    4.92
4          C1-C2-O3-C4 80°; C2-O3-C4-C5 0°      5.76

19
CCOc1cccc(Cl)c1 conformer 1, 0.00 kJ/mol
C -1.7281 0.6839 2.7828
C -0.8683 -0.0720 1.8019
O -0.6768 0.7715 0.6730
C 0.0593 0.2860 -0.3566
C 0.2112 1.1394 -1.4525
C 0.9446 0.7262 -2.5499
C 1.5394 -0.5347 -2.5840
C 1.3768 -1.3613 -1.4874
Cl 2.1050 -2.9346 -1.4927
C 0.6459 -0.9766 -0.3662
H -2.6921 0.9217 2.3386
H -1.2429 1.6121 3.0761
H -1.8941 0.0804 3.6735
H -1.3536 -0.9994 1.4868
H 0.1011 -0.3228 2.2406
H -0.2523 2.1142 -1.4172
H 1.0596 1.3909 -3.3940
H 2.1124 -0.8661 -3.4358
H 0.5529 -1.6588 0.4628

19
CCOc1cccc(Cl)c1 conformer 2, 0.70 kJ/mol
C -1.3545 -1.0751 -2.8723
C -0.3602 -0.4201 -1.9476
O -0.8730 -0.5397 -0.6270
C -0.1302 -0.0217 0.3822
C 1.0941 0.6201 0.2137
C 1.7637 1.1116 1.3332
C 1.2388 0.9752 2.6080
C 0.0140 0.3288 2.7473
Cl -0.6679 0.1416 4.3284
C -0.6760 -0.1696 1.6594
H -2.3224 -0.5842 -2.7973
H -1.4779 -2.1246 -2.6147
H -1.0072 -1.0070 -3.9018
H -0.2300 0.6366 -2.1954
H 0.6148 -0.9101 -2.0076
H 1.5307 0.7428 -0.7644
H 2.7134 1.6100 1.2011
H 1.7546 1.3549 3.4759
H -1.6248 -0.6696 1.7789

19
CCOc1cccc(Cl)c1 conformer 3, 4.92 kJ/mol
C 1.5907 -0.6980 -2.1493
C 0.1082 -0.9763 -2.0148
O -0.2456 -1.3984 -0.7011
C -0.3917 -0.4577 0.2651
C -0.7504 -0.9407 1.5262
C -0.9409 -0.0595 2.5755
C -0.7776 1.3138 2.4001
C -0.4204 1.7696 1.1443
Cl -0.2016 3.4703 0.8867
C -0.2234 0.9107 0.0668
H 1.8197 -0.4143 -3.1761
H 2.1615 -1.5905 -1.9019
H 1.9120 0.1069 -1.4919
H -0.1793 -1.8091 -2.6519
H -0.4965 -0.1143 -2.3025
H -0.8796 -2.0054 1.6530
H -1.2229 -0.4412 3.5464
H -0.9212 2.0088 3.2125
H 0.0589 1.3253 -0.8870

19
CCOc1cccc(Cl)c1 conformer 4, 5.76 kJ/mol
C -0.7424 -0.5021 -2.6439
C 0.2818 -1.2745 -1.8393
O 1.0863 -0.4241 -1.0285
C 0.5781 0.0150 0.1505
C -0.6865 -0.2964 0.6449
C -1.0789 0.2118 1.8818
C -0.2405 1.0205 2.6322
C 1.0173 1.3153 2.1163
Cl 2.0923 2.3182 3.0320
C 1.4366 0.8294 0.8928
H -0.2449 0.2202 -3.2877
H -1.4376 0.0338 -2.0014
H -1.3119 -1.1887 -3.2700
H 0.9913 -1.7654 -2.5011
H -0.1828 -2.0444 -1.2206
H -1.3688 -0.9193 0.0892
H -2.0621 -0.0293 2.2601
H -0.5434 1.4178 3.5882
H 2.4162 1.0621 0.5042

**CCOc1cccc(F)c1**

conformer  shape                                relative energy (kJ/mol)
1          C1-C2-O3-C4 180°; C2-O3-C4-C5 -180°  0.00
2          C1-C2-O3-C4 80°; C2-O3-C4-C5 180°    5.02

19
CCOc1cccc(F)c1 conformer 1, 0.00 kJ/mol
C 1.6621 0.1224 2.8920
C 1.4085 -0.0490 1.4158
O 0.0184 0.1595 1.2019
C -0.4416 0.0633 -0.0698
C -1.8114 0.2797 -0.2428
C -2.3665 0.2011 -1.5077
C -1.5820 -0.0918 -2.6235
C -0.2361 -0.2984 -2.4153
F 0.5510 -0.5824 -3.4680
C 0.3645 -0.2309 -1.1664
H 2.7184 -0.0258 3.1093
H 1.0837 -0.6012 3.4620
H 1.3772 1.1225 3.2112
H 1.6830 -1.0534 1.0832
H 1.9813 0.6754 0.8310
H -2.4135 0.5055 0.6242
H -3.4264 0.3686 -1.6337
H -1.9954 -0.1595 -3.6176
H 1.4248 -0.4057 -1.0860

19
CCOc1cccc(F)c1 conformer 2, 5.02 kJ/mol
C 0.8284 0.8980 -2.4765
C -0.5154 0.2771 -2.1573
O -0.4016 -0.8296 -1.2685
C -0.2639 -0.5829 0.0581
C -0.1640 -1.7125 0.8751
C -0.0370 -1.5665 2.2454
C -0.0014 -0.3041 2.8365
C -0.1016 0.7872 2.0015
F -0.0676 2.0218 2.5344
C -0.2329 0.6894 0.6242
H 1.3129 1.2914 -1.5855
H 1.4856 0.1554 -2.9240
H 0.6972 1.7157 -3.1846
H -0.9606 -0.1432 -3.0560
H -1.2162 1.0085 -1.7504
H -0.1962 -2.6878 0.4132
H 0.0328 -2.4468 2.8681
H 0.1007 -0.1669 3.9014
H -0.2989 1.5956 0.0447

**CCOc1cccc(N)c1**

conformer  shape                                                    relative energy (kJ/mol)
1          C1-C2-O3-C4 -178°; C2-O3-C4-C5 -2°; C7-C8-N9-H19 -27°    0.00
2          C1-C2-O3-C4 179°; C2-O3-C4-C5 -178°; C7-C8-N9-H19 -153°  1.06
3          C1-C2-O3-C4 79°; C2-O3-C4-C5 4°; C7-C8-N9-H19 -158°      4.87
4          C1-C2-O3-C4 78°; C2-O3-C4-C5 -176°; C7-C8-N9-H19 -25°    6.02

**CCOc1cccc([N+](=O)[O-])c1**

conformer  shape                                                   relative energy (kJ/mol)
1          C1-C2-O3-C4 -179°; C2-O3-C4-C5 180°; C7-C8-N9-O10 1°    0.00
2          C1-C2-O3-C4 179°; C2-O3-C4-C5 0°; C7-C8-N9-O10 -178°    2.73
3          C1-C2-O3-C4 -78°; C2-O3-C4-C5 177°; C7-C8-N9-O10 -180°  4.58
4          C1-C2-O3-C4 -78°; C2-O3-C4-C5 -4°; C7-C8-N9-O10 180°    7.70

**CCc1cccc(OCC#N)c1**

conformer  shape                                                    relative energy (kJ/mol)
1          C1-C2-C3-C4 94°; C6-C7-O8-C9 179°; C7-O8-C9-C10 71°      0.00
2          C1-C2-C3-C4 87°; C6-C7-O8-C9 8°; C7-O8-C9-C10 -75°       0.80
3          C1-C2-C3-C4 -90°; C6-C7-O8-C9 5°; C7-O8-C9-C10 -74°      0.85
4          C1-C2-C3-C4 77°; C6-C7-O8-C9 1°; C7-O8-C9-C10 179°       3.63
5          C1-C2-C3-C4 -100°; C6-C7-O8-C9 178°; C7-O8-C9-C10 -178°  4.08